**Reaction energies, computed (gas phase, 298.15 K, ±0.6 kcal/mol)**

reaction: type | heat of reaction (kcal/mol)
- C#CC(C)CC(C)=O + CO → C#CC(C)CC(C)(O)OC: addition of methanol to the carbonyl group | -9.5
- C#CC(C)CC(N)=O + ClCl → C#CC(C)C(Cl)C(N)=O + Cl: chlorination of a saturated carbon | -28.4
- C#CC(C)CC=C + O → C#CC(C)CCCO: addition of water to the C=C bond | -8.6
- C#CC(C)CF + ClCl → C#CC(C)C(F)Cl + Cl: chlorination of a saturated carbon | -30.0
- C#CC(C)CN(C)C + C → C#CCC + CCN(C)C: exchange of groups with methane | 4.0
- C#CC(C)CS + ClCl → C#CC(CS)CCl + Cl: chlorination of a saturated carbon | -27.7
- C#CC(C)CS(C)(=O)=O + C → C#CC(C)C + CS(C)(=O)=O: exchange of groups with methane | 2.3
- C#CC(C)CSC + ClCl → C#CC(C)CSCCl + Cl: chlorination of a saturated carbon | -27.1
- C#CC(C)C[N+](=O)[O-] + [H][H] → C=CC(C)C[N+](=O)[O-]: hydrogenation of the C#C bond to C=C | -41.2
- C#CCC(C)C#C + [H][H] → C#CCC(C)C=C: hydrogenation of the C#C bond to C=C | -40.4
- C#CCC(C)C(=O)OC + [H][H] → C=CCC(C)C(=O)OC: hydrogenation of the C#C bond to C=C | -40.2
- C#CCC(C)C(C)(C)C + [H][H] → C=CCC(C)C(C)(C)C: hydrogenation of the C#C bond to C=C | -39.5